Tautomers, computed (gas phase, 298.15 K, ±0.02 eV):

| tautomer A | tautomer B | ΔH (A to B) (eV) | ΔG (A to B) (eV) |
| --- | --- | --- | --- |
| CSC1CC([N+](=O)[O-])OC1=O | CSc1cc([NH+]([O-])O)oc1O | 1.970 | 1.935 |
| CSC1CC([N+](=O)[O-])OC1=O | CSC1=C(O)OC([N+](=O)[O-])C1 | 0.810 | 0.801 |
| CSC1CC([N+](=O)[O-])OC1=O | CSC1=C(O)OC(=[N+]([O-])O)C1 | 1.574 | 1.532 |
| CSC1CC([N+](=O)[O-])OC1=O | CSC1C=C([NH+]([O-])O)OC1=O | 1.657 | 1.633 |
| CSC1CC(c2ccccc2)C(=O)O1 | CSC1CC(c2ccccc2)=C(O)O1 | 0.823 | 0.815 |
| N#CC1CC(C(=O)O)OC1=O | N#CC1CC(=C(O)O)OC1=O | 1.025 | 0.980 |
| N#CC1CC(C(=O)O)OC1=O | N#CC1=C(O)OC(C(=O)O)C1 | 0.653 | 0.644 |
| N#CC1CC(C(=O)O)OC1=O | N#CC1=C(O)OC(=C(O)O)C1 | 1.658 | 1.599 |
| N#CC1CC(C(N)=O)OC1=O | N#CC1=C(O)OC(=C(N)O)C1 | 1.702 | 1.688 |
| N#CC1CC(C(N)=O)OC1=O | N#CC1CC(C(=N)O)OC1=O | 0.561 | 0.573 |
| N#CC1CC(C(N)=O)OC1=O | N#CC1CC(=C(N)O)OC1=O | 1.075 | 1.067 |
| N#CC1CC(C(N)=O)OC1=O | N#CC1=C(O)OC(C(N)=O)C1 | 0.634 | 0.628 |
| N#CC1CC(C2CC2)C(=O)O1 | N#CC1CC(C2CC2)=C(O)O1 | 0.962 | 0.962 |
| N#CC1CC(C=O)C(=O)O1 | N#CC1CC(C=O)=C(O)O1 | 0.359 | 0.398 |
| N#CC1CC(C=O)C(=O)O1 | N#CC1CC(=CO)C(=O)O1 | -0.040 | -0.002 |